Conformers, computed (isolated molecules, atoms numbered as in the SMILES, hydrogens last, machine-learned potential, ±0.4 kJ/mol)

C[C@H]1C[C@@H](F)SC[C@@]1(CSc1cnccn1)OC(F)(F)F:

| conformer | shape | energy above the lowest (kJ/mol) |
| --- | --- | --- |
| 1 | C7-C8-C9-S10 40°; C8-C9-S10-C11 -95°; C9-S10-C11-C12 180°; C7-C8-O17-C18 -68°; C8-O17-C18-F19 53°; C1 on C2 equatorial; F5 on C4 equatorial; C9 on C8 equatorial; O17 on C8 axial | 0.00 |
| 2 | C7-C8-C9-S10 -52°; C8-C9-S10-C11 -91°; C9-S10-C11-C12 163°; C7-C8-O17-C18 -75°; C8-O17-C18-F19 160° | 2.46 |
| 3 | C7-C8-C9-S10 -62°; C8-C9-S10-C11 179°; C9-S10-C11-C12 178°; C7-C8-O17-C18 -76°; C8-O17-C18-F19 -79° | 3.45 |
| 4 | C7-C8-C9-S10 174°; C8-C9-S10-C11 110°; C9-S10-C11-C12 173°; C7-C8-O17-C18 -38°; C8-O17-C18-F19 75° | 10.93 |
| 5 | C7-C8-C9-S10 55°; C8-C9-S10-C11 -96°; C9-S10-C11-C12 -70°; C7-C8-O17-C18 34°; C8-O17-C18-F19 49° | 11.59 |

CC[C@H]1CCC[C@H]2C[C@H](O)N(C(=O)OC)[C@](N)(C(N)=O)[C@H]12:

| conformer | shape | energy above the lowest (kJ/mol) |
| --- | --- | --- |
| 1 | C1-C2-C3-C4 58°; C8-C9-O10-H38 -83°; C9-N11-C12-O13 -153°; N11-C12-O14-C15 -177°; N11-C16-N17-H42 -48°; hydrogen bond O10-H···O20 1.81 Å; hydrogen bond N17-H···O13 2.01 Å | 0.00 |
| 2 | C1-C2-C3-C4 -61°; C8-C9-O10-H38 -83°; C9-N11-C12-O13 28°; N11-C12-O14-C15 178°; N11-C16-N17-H42 77°; C2 on C3 equatorial; C8 on C7 equatorial; C16 on C21 equatorial; hydrogen bond O10-H···O20 1.84 Å | 15.17 |
| 3 | C1-C2-C3-C4 57°; C8-C9-O10-H38 -79°; C9-N11-C12-O13 -157°; N11-C12-O14-C15 -179°; N11-C16-N17-H42 170°; C2 on C3 equatorial; C8 on C7 equatorial; C16 on C21 equatorial; hydrogen bond O10-H···O20 1.87 Å; hydrogen bond N17-H···O13 2.03 Å | 16.48 |
| 4 | C1-C2-C3-C4 166°; C8-C9-O10-H38 161°; C9-N11-C12-O13 -167°; N11-C12-O14-C15 177°; N11-C16-N17-H42 174°; hydrogen bond N17-H···O13 2.10 Å; hydrogen bond N19-H···O10 2.02 Å | 23.53 |

CC[C@H]1CCC[C@H]2C[C@H](O)N(C(=O)OC)[C@@](N)(C(N)=O)[C@@H]12:

| conformer | shape | energy above the lowest (kJ/mol) |
| --- | --- | --- |
| 1 | C1-C2-C3-C4 71°; C8-C9-O10-H38 172°; C9-N11-C12-O13 -6°; N11-C12-O14-C15 -173°; N11-C16-N17-H42 -73°; C2 on C3 equatorial; C8 on C7 equatorial; C16 on C21 axial; hydrogen bond O10-H···O13 1.95 Å | 0.00 |
| 2 | C1-C2-C3-C4 67°; C8-C9-O10-H38 166°; C9-N11-C12-O13 -7°; N11-C12-O14-C15 -174°; N11-C16-N17-H42 46°; C2 on C3 equatorial; C8 on C7 equatorial; C16 on C21 axial | 2.59 |
| 3 | C1-C2-C3-C4 160°; C8-C9-O10-H38 170°; C9-N11-C12-O13 -5°; N11-C12-O14-C15 169°; N11-C16-N17-H42 -96°; C2 on C3 equatorial; C8 on C7 equatorial; C16 on C21 axial; hydrogen bond N17-H···O20 2.13 Å | 10.48 |
| 4 | C1-C2-C3-C4 162°; C8-C9-O10-H38 172°; C9-N11-C12-O13 167°; N11-C12-O14-C15 178°; N11-C16-N17-H42 47°; hydrogen bond N17-H···O13 2.02 Å | 12.95 |
| 5 | C1-C2-C3-C4 -44°; C8-C9-O10-H38 68°; C9-N11-C12-O13 172°; N11-C12-O14-C15 180°; N11-C16-N17-H42 48°; C2 on C3 equatorial; C8 on C7 equatorial; C16 on C21 axial; hydrogen bond N17-H···O13 2.04 Å | 18.53 |

NS(=O)(=O)c1ncnc2c1O[C@H](C(=O)N[C@]13CCC[C@H]1C3)C2:

| conformer | shape | energy above the lowest (kJ/mol) |
| --- | --- | --- |
| 1 | H23-N1-S2-O3 47°; N1-S2-C5-N6 -12°; O11-C12-C13-O14 -174°; C12-C13-N15-C16 -179°; C13-N15-C16-C17 71° | 0.00 |
| 2 | H23-N1-S2-O3 177°; N1-S2-C5-N6 -11°; O11-C12-C13-O14 -171°; C12-C13-N15-C16 -180°; C13-N15-C16-C17 -75° | 1.91 |
| 3 | H23-N1-S2-O3 47°; N1-S2-C5-N6 -13°; O11-C12-C13-O14 -173°; C12-C13-N15-C16 177°; C13-N15-C16-C17 171° | 7.46 |
| 4 | H23-N1-S2-O3 -179°; N1-S2-C5-N6 -9°; O11-C12-C13-O14 -173°; C12-C13-N15-C16 -179°; C13-N15-C16-C17 -74° | 17.58 |